## Isomers of C7H6F3NO2S (computed, gas phase, 298.15 K, ±0.6 kcal/mol)

{"isomer": "CS(=O)(=O)c1ccncc1C(F)(F)F", "delta_h_relative_to_the_lowest_isomer_listed_kcal_per_mol": 0.2}
{"isomer": "CS(=O)(=O)c1ncccc1C(F)(F)F", "delta_h_relative_to_the_lowest_isomer_listed_kcal_per_mol": 0.0}